## Geometry, calculated (isolated molecules, Å, at the energy minimum)

17
C6H5F3O3
O -1.68 3.05 0.85
H 0.25 1.33 0.88
H -2.57 3.33 1.09
F 2.98 -2.31 1.13
C 0.30 -1.33 -0.87
C -1.14 -1.29 -0.60
F 3.05 -1.49 -0.86
F 2.29 -0.30 0.76
H 0.72 -1.40 -1.86
O 1.11 -2.06 0.08
H -0.03 1.86 -0.75
C 2.33 -1.55 0.27
C -0.49 -0.18 -0.39
C -1.79 1.77 0.43
O -2.83 1.17 0.40
C -0.44 1.23 0.04
H -2.06 -1.84 -0.58

Structure: O=C(O)CC1=C[C@@H]1OC(F)(F)F

16
C4H6BNO4
N -1.36 0.02 -1.05
O -0.65 -0.37 -3.34
O -1.79 1.63 -2.85
C -0.37 -0.06 -0.25
C 1.72 -0.26 2.00
C -0.60 -0.55 1.11
H 0.65 0.22 -0.51
C 0.30 -0.65 2.10
H -0.71 -0.02 -4.23
B -1.25 0.45 -2.43
O 2.37 -0.58 3.14
O 2.27 0.27 1.07
H -0.01 -1.06 3.06
H -1.62 -0.86 1.30
H -2.22 2.10 -2.14
H 3.28 -0.29 3.01

Structure: O=C(O)/C=C\C=N\B(O)O